A distorted molecule: calculated positions (Å) and forces (eV/Å, ±0.009); atoms in the order of the SMILES, hydrogens last

OO[C@@H]1CCC[C@@H]1C(F)(F)F

Energy above the relaxed shape: 1.424 eV

20
positions, forces
O 1.929 -0.545 1.915 2.831 -8.492 -4.867
O 1.684 -0.267 0.482 -0.435 -0.978 0.962
C 0.440 -0.930 0.096 1.256 -1.562 1.627
C 0.585 -0.990 -1.432 0.182 -0.820 1.528
C 0.161 0.395 -1.879 0.610 -0.497 -3.047
C -0.555 1.082 -0.741 0.920 2.123 0.987
C -0.726 0.031 0.317 -1.651 -2.312 -1.084
C -1.056 0.480 1.677 1.418 2.503 1.598
F -0.077 1.356 2.157 -0.649 -0.074 -0.670
F -1.048 -0.448 2.603 -0.851 -0.999 0.024
F -2.211 1.188 1.745 0.630 -0.823 -0.204
H 1.680 0.175 2.267 -2.991 8.613 4.010
H 0.300 -2.011 0.651 0.615 2.792 -1.305
H -0.156 -1.716 -1.719 -0.119 -0.447 -0.514
H 1.606 -1.343 -1.720 -0.960 0.425 0.205
H 1.091 0.899 -2.256 -1.180 0.068 0.439
H -0.494 0.183 -2.783 0.623 0.910 0.979
H 0.182 1.825 -0.256 -1.450 -0.570 -1.033
H -1.532 1.532 -1.025 0.960 0.004 0.261
H -1.618 -0.573 0.041 0.242 0.135 0.103